Distorted molecules: computed positions (Å) and forces (meV/Å, ±9); atoms in the order of the SMILES, hydrogens last

CNC(=O)Nc1ccc([N+](=O)[O-])cc1:

Energy above the relaxed shape: 1426 meV

atom x y z Fx Fy Fz
C1 2.674 -0.728 -3.563 8 -2 19
N2 1.477 -0.153 -2.978 -1 -15 58
C3 1.207 -0.435 -1.662 2 35 -87
O4 1.839 -1.247 -1.020 10 -22 72
N5 0.123 0.277 -1.171 -137 75 0
C6 -0.408 0.229 0.117 342 72 -1033
C7 0.229 -0.401 1.190 1166 570 -5054
C8 -0.454 -0.277 2.278 5070 -5265 9581
C9 -1.570 0.276 2.625 -4286 2660 -838
N10 -2.183 0.298 3.951 446 -315 207
O11 -1.590 -0.264 4.861 -17 31 -67
O12 -3.255 0.876 4.072 108 -19 -147
C13 -2.219 0.907 1.573 -805 472 -66
C14 -1.631 0.879 0.323 -106 69 -5
H15 3.584 -0.347 -3.099 -4 3 -8
H16 2.652 -1.805 -3.431 -2 1 -6
H17 2.682 -0.499 -4.624 1 -3 -7
H18 1.195 0.748 -3.320 -7 6 -8
H19 -0.441 0.756 -1.849 3 8 -43
H20 1.164 -0.909 1.034 -71 -53 327
H21 0.115 -0.851 3.288 -1659 1633 -2778
H22 -3.161 1.402 1.744 -67 68 -122
H23 -2.124 1.366 -0.508 6 -5 6

CC(=O)NCc1ccc(Cl)cc1:

Energy above the relaxed shape: 3811 meV

atom x y z Fx Fy Fz
C1 1.920 3.165 -0.132 -4359 -4648 10298
C2 1.221 2.103 -0.758 746 -6910 -6457
O3 1.737 1.244 -1.719 -994 4453 4134
N4 -0.027 1.782 -0.475 -1291 -1361 -358
C5 -0.823 0.616 -0.969 -920 2274 -2424
C6 -0.774 -0.618 -0.083 887 3374 -3217
C7 0.474 -1.220 -0.041 -934 -2535 1721
C8 0.519 -2.465 0.671 2338 1203 -1590
C9 -0.578 -3.019 1.203 -2146 1657 -138
Cl10 -0.568 -4.397 2.215 6 -201 -109
C11 -1.751 -2.296 0.968 -5750 -2141 3651
C12 -1.992 -1.070 0.360 4507 -2944 742
H13 2.500 3.626 -0.652 6126 5768 -6413
H14 1.294 3.755 0.617 652 -379 -1504
H15 2.667 2.645 0.623 -1325 616 -1327
H16 -0.519 2.142 0.262 -760 1840 2234
H17 -1.932 1.038 -1.186 2275 -961 1099
H18 -0.464 0.512 -2.029 -27 -658 1148
H19 1.330 -0.846 -0.575 7 303 39
H20 1.402 -3.053 0.727 1020 -24 3
H21 -2.698 -2.730 1.568 2020 621 -1573
H22 -2.849 -0.567 0.105 -2076 648 43

N#CC/N=C\C=C\c1ccccc1:

Energy above the relaxed shape: 1929 meV

atom x y z Fx Fy Fz
N1 0.367 3.892 -1.479 807 117 -951
C2 -0.120 3.847 -0.442 -2241 -487 1916
C3 -1.012 3.703 0.811 6992 5810 596
N4 -0.182 3.236 1.920 -214 -61 412
C5 0.201 2.002 1.901 -1686 2463 -1235
C6 -0.083 1.094 0.866 3634 -5715 2309
C7 0.518 -0.228 1.026 -4433 4305 -5686
C8 0.363 -1.290 -0.032 1612 136 6356
C9 0.636 -2.561 0.475 1018 -1963 109
C10 0.524 -3.665 -0.372 -148 -22 -1411
C11 0.121 -3.445 -1.752 843 262 2809
C12 -0.153 -2.142 -2.176 -436 -2130 331
C13 -0.081 -1.127 -1.249 -1499 2932 -4343
H14 -1.795 3.197 0.608 -5316 -3726 -1435
H15 -1.293 4.784 1.044 131 -1508 -221
H16 0.780 1.736 2.710 1227 -906 1636
H17 -0.520 1.366 -0.011 -1285 648 -2150
H18 0.939 -0.410 1.910 1795 -1052 3218
H19 1.051 -2.719 1.498 -589 360 -898
H20 0.780 -4.714 -0.083 -314 1207 -13
H21 0.094 -4.358 -2.293 -280 -154 -1090
H22 -0.571 -2.007 -3.146 37 390 -576
H23 -0.370 -0.105 -1.597 346 -907 318

C#CCCC(=O)CC(F)F:

Energy above the relaxed shape: 220 meV

atom x y z Fx Fy Fz
C1 -2.097 1.213 -3.483 -167 643 -969
C2 -1.824 0.586 -2.511 186 -1332 1969
C3 -1.536 -0.207 -1.298 945 -711 -771
C4 -0.190 0.222 -0.698 340 168 -126
C5 0.205 -0.531 0.545 -2385 -984 -881
O6 -0.524 -1.398 1.005 277 308 -17
C7 1.485 -0.244 1.143 3542 478 848
C8 1.493 -0.362 2.663 -559 -246 -526
F9 0.705 0.633 3.162 251 -62 112
F10 2.751 -0.189 3.134 -164 59 -14
H11 -2.313 1.763 -4.347 -138 327 -494
H12 -2.331 -0.127 -0.566 -80 118 79
H13 -1.452 -1.290 -1.566 -236 845 161
H14 0.653 0.145 -1.413 -482 -143 98
H15 -0.201 1.280 -0.451 -95 263 132
H16 1.886 0.773 0.909 -423 -736 10
H17 2.263 -0.980 0.753 -986 805 349
H18 1.090 -1.316 3.014 174 197 41